**Geometry and vibrations (computed, isolated molecules, Å, at the energy minimum)**

**CC(C)(C)COCCl, C6H13ClO**

Frequencies (harmonic, cm-1): 30, 75, 143, 182, 214, 264, 266, 301, 334, 337, 403, 412, 440, 536, 690, 779, 935, 948, 956, 960, 966, 994, 1030, 1074, 1087, 1180, 1240, 1258, 1297, 1312, 1330, 1356, 1402, 1404, 1414, 1439, 1485, 1492, 1495, 1502, 1507, 1513, 1521, 1529, 2991, 3026, 3029, 3034, 3056, 3062, 3100, 3103, 3104, 3110, 3124, 3128, 3175
Zero-point energy: 115.9 kcal/mol
Entropy at 298.15 K (vibrations below 60 cm^-1 counted as 60): 409.8 J/(mol K)
Rotational constants (GHz): 3.315, 0.778, 0.741

21
CC(C)(C)COCCl
C 0.333 1.966 -0.626
C 0.476 0.603 0.046
C 1.783 -0.054 -0.391
C 0.456 0.772 1.563
C -0.707 -0.245 -0.393
O -0.617 -1.537 0.200
C -1.609 -2.392 -0.194
Cl -3.224 -1.967 0.514
H 0.329 1.873 -1.713
H 1.168 2.609 -0.348
H -0.589 2.461 -0.321
H 1.895 -1.037 0.063
H 2.631 0.561 -0.091
H 1.817 -0.171 -1.476
H 0.558 -0.189 2.064
H 1.278 1.415 1.880
H -0.479 1.229 1.890
H -1.645 0.227 -0.086
H -0.713 -0.354 -1.485
H -1.765 -2.388 -1.272
H -1.376 -3.382 0.177

**CC(C)(C)COCN, C6H15NO**

Frequencies (harmonic, cm-1): 62, 74, 130, 150, 219, 264, 265, 294, 307, 334, 354, 386, 412, 483, 548, 773, 849, 941, 947, 953, 956, 962, 967, 1026, 1074, 1087, 1128, 1185, 1238, 1263, 1266, 1308, 1328, 1392, 1393, 1401, 1401, 1423, 1454, 1484, 1493, 1496, 1503, 1512, 1520, 1529, 1533, 1678, 2957, 2994, 3004, 3024, 3027, 3031, 3046, 3096, 3100, 3100, 3107, 3123, 3126, 3522, 3609
Zero-point energy: 132.4 kcal/mol
Entropy at 298.15 K (vibrations below 60 cm^-1 counted as 60): 412.2 J/(mol K)
Rotational constants (GHz): 3.991, 0.968, 0.954

23
CC(C)(C)COCN
C -0.809 -1.771 -0.085
C 0.332 -0.934 0.487
C 1.577 -1.086 -0.382
C 0.639 -1.386 1.912
C -0.082 0.530 0.545
O -0.376 1.006 -0.751
C -0.780 2.367 -0.730
N -1.078 2.848 -2.038
H -1.056 -1.448 -1.094
H -1.704 -1.680 0.532
H -0.526 -2.824 -0.117
H 1.380 -0.756 -1.400
H 2.402 -0.493 0.016
H 1.894 -2.129 -0.410
H 0.939 -2.434 1.920
H 1.452 -0.801 2.345
H -0.236 -1.282 2.555
H 0.729 1.125 0.987
H -0.964 0.637 1.192
H 0.023 2.973 -0.299
H -1.668 2.468 -0.099
H -1.819 2.301 -2.453
H -0.268 2.769 -2.635

**CC(C)(C)COCS, C6H14OS**

Frequencies (harmonic, cm-1): 30, 74, 145, 175, 213, 251, 263, 264, 295, 333, 339, 398, 413, 445, 536, 687, 772, 810, 943, 949, 955, 960, 966, 996, 1053, 1085, 1090, 1144, 1240, 1259, 1305, 1312, 1328, 1349, 1400, 1402, 1413, 1438, 1482, 1485, 1493, 1495, 1504, 1512, 1523, 1529, 2709, 2976, 3024, 3025, 3028, 3033, 3039, 3098, 3102, 3102, 3108, 3123, 3126, 3143
Zero-point energy: 121.1 kcal/mol
Entropy at 298.15 K (vibrations below 60 cm^-1 counted as 60): 418.1 J/(mol K)
Rotational constants (GHz): 3.292, 0.778, 0.744

22
CC(C)(C)COCS
C -0.358 -1.906 1.114
C -0.493 -0.798 0.073
C -0.002 -1.302 -1.282
C -1.951 -0.359 -0.030
C 0.370 0.366 0.533
O 0.294 1.423 -0.410
C 1.017 2.553 -0.034
S 2.829 2.371 -0.089
H -0.691 -1.566 2.096
H -0.967 -2.765 0.832
H 0.677 -2.240 1.201
H -0.598 -2.158 -1.603
H -0.082 -0.523 -2.038
H 1.041 -1.616 -1.225
H -2.062 0.451 -0.748
H -2.320 -0.013 0.937
H -2.576 -1.194 -0.350
H 1.411 0.045 0.641
H 0.020 0.730 1.509
H 0.800 2.843 0.998
H 0.725 3.355 -0.704
H 2.917 2.304 -1.421

**CC(C)(C)COCc1ccc(F)cc1, C12H17FO**

Frequencies (harmonic, cm-1): 21, 22, 38, 99, 148, 163, 203, 234, 264, 266, 298, 327, 336, 338, 395, 411, 422, 425, 426, 493, 514, 592, 644, 714, 769, 782, 833, 844, 860, 937, 950, 954, 956, 960, 966, 981, 998, 1031, 1036, 1073, 1087, 1114, 1146, 1175, 1232, 1240, 1258, 1264, 1290, 1309, 1319, 1328, 1336, 1395, 1400, 1401, 1414, 1437, 1451, 1484, 1492, 1495, 1499, 1503, 1512, 1521, 1529, 1552, 1646, 1659, 2967, 2998, 3016, 3024, 3026, 3031, 3088, 3096, 3099, 3100, 3106, 3120, 3125, 3178, 3190, 3214, 3216
Zero-point energy: 167.0 kcal/mol
Entropy at 298.15 K (vibrations below 60 cm^-1 counted as 60): 494.2 J/(mol K)
Rotational constants (GHz): 1.401, 0.310, 0.292

31
CC(C)(C)COCc1ccc(F)cc1
C -0.395 3.140 -0.109
C -0.658 1.898 -0.956
C -0.574 2.255 -2.438
C -2.039 1.336 -0.631
C 0.409 0.871 -0.609
O 0.212 -0.304 -1.373
C 1.130 -1.324 -1.040
C 0.897 -1.894 0.337
C -0.393 -2.260 0.724
C -0.635 -2.792 1.982
C 0.434 -2.956 2.847
F 0.206 -3.472 4.066
C 1.724 -2.604 2.501
C 1.944 -2.064 1.236
H 0.588 3.562 -0.323
H -0.442 2.906 0.956
H -1.142 3.906 -0.319
H -0.743 1.376 -3.057
H 0.409 2.662 -2.683
H -1.323 3.007 -2.690
H -2.110 1.070 0.426
H -2.243 0.445 -1.222
H -2.809 2.077 -0.847
H 1.407 1.280 -0.820
H 0.361 0.637 0.461
H 2.159 -0.954 -1.117
H 0.991 -2.097 -1.795
H -1.212 -2.114 0.033
H -1.627 -3.081 2.297
H 2.527 -2.741 3.210
H 2.946 -1.771 0.952

**CC(C)(C)COCc1cccs1, C10H16OS**

Frequencies (harmonic, cm-1): 23, 32, 46, 106, 159, 189, 222, 238, 262, 265, 319, 335, 338, 397, 411, 433, 490, 531, 573, 656, 679, 714, 764, 779, 842, 872, 915, 936, 949, 955, 960, 966, 990, 1026, 1060, 1075, 1087, 1098, 1137, 1202, 1238, 1251, 1264, 1305, 1310, 1328, 1380, 1400, 1401, 1402, 1414, 1438, 1482, 1484, 1492, 1495, 1496, 1503, 1512, 1521, 1528, 1581, 2968, 3000, 3020, 3024, 3027, 3031, 3095, 3096, 3100, 3100, 3107, 3123, 3126, 3205, 3224, 3253
Zero-point energy: 151.2 kcal/mol
Entropy at 298.15 K (vibrations below 60 cm^-1 counted as 60): 473.8 J/(mol K)
Rotational constants (GHz): 1.632, 0.422, 0.410

28
CC(C)(C)COCc1cccs1
C -2.343 0.080 1.654
C -0.941 -0.517 1.577
C -0.331 -0.588 2.974
C -1.008 -1.914 0.964
C -0.104 0.392 0.689
O 1.211 -0.124 0.581
C 2.028 0.642 -0.278
C 1.591 0.588 -1.709
C 1.318 1.632 -2.549
C 0.924 1.210 -3.850
C 0.899 -0.150 -3.964
S 1.356 -0.919 -2.503
H -2.801 0.137 0.665
H -2.983 -0.537 2.285
H -2.320 1.085 2.078
H -0.288 0.403 3.429
H 0.679 -0.990 2.935
H -0.934 -1.229 3.618
H -1.429 -1.877 -0.042
H -0.016 -2.357 0.900
H -1.639 -2.562 1.574
H -0.563 0.463 -0.304
H -0.064 1.403 1.118
H 2.045 1.692 0.036
H 3.031 0.234 -0.163
H 1.393 2.664 -2.241
H 0.663 1.880 -4.654
H 0.625 -0.739 -4.823

**CC(C)COCC(N)=O, C6H13NO2**

Frequencies (harmonic, cm-1): 30, 51, 97, 110, 137, 218, 234, 260, 274, 281, 389, 407, 441, 540, 551, 570, 680, 845, 898, 932, 934, 971, 992, 1042, 1059, 1107, 1167, 1173, 1198, 1214, 1259, 1287, 1334, 1366, 1380, 1405, 1408, 1422, 1450, 1494, 1496, 1499, 1511, 1519, 1525, 1610, 1775, 2973, 3013, 3014, 3030, 3032, 3040, 3056, 3102, 3107, 3118, 3129, 3608, 3752
Zero-point energy: 120.8 kcal/mol
Entropy at 298.15 K (vibrations below 60 cm^-1 counted as 60): 432.9 J/(mol K)
Rotational constants (GHz): 4.346, 0.645, 0.593

22
CC(C)COCC(N)=O
C -0.807 -0.490 1.984
C 0.605 -0.427 1.419
C 1.499 -1.480 2.061
C 0.600 -0.617 -0.083
O -0.119 0.441 -0.689
C -0.175 0.312 -2.089
C -0.896 1.488 -2.717
N -1.304 2.439 -1.852
O -1.069 1.532 -3.920
H -1.454 0.250 1.517
H -1.239 -1.477 1.807
H -0.803 -0.314 3.059
H 1.025 0.563 1.618
H 1.113 -2.482 1.865
H 1.537 -1.347 3.141
H 2.518 -1.430 1.678
H 1.625 -0.632 -0.473
H 0.129 -1.577 -0.338
H 0.829 0.271 -2.524
H -0.706 -0.598 -2.384
H -1.783 3.243 -2.211
H -1.125 2.333 -0.871